**Enthalpies of isomers of C7H11N2OP, calculated (isolated molecules, 298.15 K, from a machine-learned potential, ±0.9 kJ/mol)**

isomer: enthalpy above the lowest of these (kJ/mol)
CP(C)/C=N/C(=O)CCC#N: 0.0
CP(C)/C=N\C(=O)CCC#N: 4.6